A relaxed molecule: calculated positions (bohr); atoms in the order of the SMILES, hydrogens last

C=CNC(=S)Nc1ccc(Cl)cc1

Angles: C1–C2–N3 123°, C2–N3–C4 125°, N3–C4–S5 125°, N3–C4–N6 115°, S5–C4–N6 120°, C4–N6–C7 128°, N6–C7–C8 121°, N6–C7–C13 119°, C8–C7–C13 119°, C7–C8–C9 120°, C8–C9–C10 119°, C9–C10–Cl11 120°, C9–C10–C12 121°, Cl11–C10–C12 120°, C10–C12–C13 119°, C7–C13–C12 120°

atom x y z
C1 2.889 -0.963 6.432
C2 0.700 0.152 5.875
N3 -0.275 0.228 3.432
C4 -2.552 1.219 2.795
S5 -4.645 2.354 4.836
N6 -3.080 1.199 0.267
C7 -1.477 0.491 -1.743
C8 0.942 1.511 -1.984
C9 2.481 0.808 -3.990
C10 1.572 -0.871 -5.788
Cl11 3.478 -1.735 -8.295
C12 -0.852 -1.859 -5.605
C13 -2.364 -1.191 -3.568
H14 3.573 -0.949 8.350
H15 4.023 -1.902 5.014
H16 -0.478 1.084 7.252
H17 0.762 -0.581 2.055
H18 -4.881 1.669 -0.124
H19 1.606 2.881 -0.622
H20 4.355 1.589 -4.184
H21 -1.532 -3.158 -7.024
H22 -4.239 -1.982 -3.380